**Proton affinities of CCOCNC(C)=O, computed (isolated molecules, 298.15 K, from a machine-learned potential, ±1.9 kJ/mol)**

| ion formed | atom | proton affinity (kJ/mol) |
| --- | --- | --- |
| CCOCNC(C)=[OH+] | O | 903.0 |